## Reaction energies (computed, gas phase, 298.15 K, from a machine-learned potential, ±3 kJ/mol)

reaction	type	ΔH (kJ/mol)
NCc1cnc(Cl)nc1[N+](=O)[O-] + water, O -> NCc1cnc(Cl)nc1 + nitric acid, O[N+](=O)[O-]	reverse of the nitration of the aromatic ring with nitric acid	105
NC(Cl)c1cnc(Cl)nc1 + hydrogen chloride, Cl -> NCc1cnc(Cl)nc1 + chlorine, ClCl	reverse of the chlorination of a saturated carbon	138
methylamine, CN + Cc1cnc(Cl)nc1 -> NCc1cnc(Cl)nc1 + methane, C	reverse of the exchange of groups with methane	-16
NCc1cnc(Cl)nc1Cl + hydrogen chloride, Cl -> NCc1cnc(Cl)nc1 + chlorine, ClCl	reverse of the chlorination of the aromatic ring	129
NCc1cnc(F)nc1Cl + hydrogen chloride, Cl -> NCc1cnc(F)nc1 + chlorine, ClCl	reverse of the chlorination of the aromatic ring	128
NCc1cnc(F)nc1[N+](=O)[O-] + water, O -> NCc1cnc(F)nc1 + nitric acid, O[N+](=O)[O-]	reverse of the nitration of the aromatic ring with nitric acid	104
methylamine, CN + Cc1cnc(F)nc1 -> NCc1cnc(F)nc1 + methane, C	reverse of the exchange of groups with methane	-16
NC(Cl)c1cnc(F)nc1 + hydrogen chloride, Cl -> NCc1cnc(F)nc1 + chlorine, ClCl	reverse of the chlorination of a saturated carbon	138
NCc1cncnc1Cl + hydrogen chloride, Cl -> NCc1cncnc1 + chlorine, ClCl	reverse of the chlorination of the aromatic ring	132
NC(Cl)c1cncnc1 + hydrogen chloride, Cl -> NCc1cncnc1 + chlorine, ClCl	reverse of the chlorination of a saturated carbon	139
methylamine, CN + Cc1cncnc1 -> NCc1cncnc1 + methane, C	reverse of the exchange of groups with methane	-15
NCc1cnc([N+](=O)[O-])nc1 + water, O -> NCc1cncnc1 + nitric acid, O[N+](=O)[O-]	reverse of the nitration of the aromatic ring with nitric acid	106
NCc1cncnc1[N+](=O)[O-] + water, O -> NCc1cncnc1 + nitric acid, O[N+](=O)[O-]	reverse of the nitration of the aromatic ring with nitric acid	111
NCc1cnc(Cl)nc1 + hydrogen chloride, Cl -> NCc1cncnc1 + chlorine, ClCl	reverse of the chlorination of the aromatic ring	125
Cc1cnc(CN)nc1 + formic acid, O=CO -> NCc1ncc(C(=O)O)cn1 + methane, C	reverse of the exchange of groups with methane	-34
NC(Cl)c1ncc(C(=O)O)cn1 + hydrogen chloride, Cl -> NCc1ncc(C(=O)O)cn1 + chlorine, ClCl	reverse of the chlorination of a saturated carbon	140
NCc1ncc(C(=O)O)c(Cl)n1 + hydrogen chloride, Cl -> NCc1ncc(C(=O)O)cn1 + chlorine, ClCl	reverse of the chlorination of the aromatic ring	110
CNC(=O)c1cnc(CN)nc1 + water, O -> NCc1ncc(C(=O)O)cn1 + methylamine, CN	reverse of the condensation of the acid with methylamine	26
NCc1ncccn1 + carbon dioxide, O=C=O -> NCc1ncc(C(=O)O)cn1	reverse of the loss of carbon dioxide	23
NCc1ncc(C(=O)O)c([N+](=O)[O-])n1 + water, O -> NCc1ncc(C(=O)O)cn1 + nitric acid, O[N+](=O)[O-]	reverse of the nitration of the aromatic ring with nitric acid	91
COC(=O)c1cnc(CN)nc1 + water, O -> NCc1ncc(C(=O)O)cn1 + methanol, CO	reverse of the esterification with methanol	22
methylamine, CN + Cc1ncc(C(=O)O)cn1 -> NCc1ncc(C(=O)O)cn1 + methane, C	reverse of the exchange of groups with methane	-17
NCc1ncc(C(F)(F)F)c(Cl)n1 + hydrogen chloride, Cl -> NCc1ncc(C(F)(F)F)cn1 + chlorine, ClCl	reverse of the chlorination of the aromatic ring	120
NCc1ncc(C(F)(F)F)c([N+](=O)[O-])n1 + water, O -> NCc1ncc(C(F)(F)F)cn1 + nitric acid, O[N+](=O)[O-]	reverse of the nitration of the aromatic ring with nitric acid	88
Cc1cnc(CN)nc1 + fluoroform, FC(F)F -> NCc1ncc(C(F)(F)F)cn1 + methane, C	reverse of the exchange of groups with methane	-11
methylamine, CN + Cc1ncc(C(F)(F)F)cn1 -> NCc1ncc(C(F)(F)F)cn1 + methane, C	reverse of the exchange of groups with methane	-16
NC(Cl)c1ncc(C(F)(F)F)cn1 + hydrogen chloride, Cl -> NCc1ncc(C(F)(F)F)cn1 + chlorine, ClCl	reverse of the chlorination of a saturated carbon	140
Cc1cnc(CN)nc1 + formamide, NC=O -> NCc1ncc(C(N)=O)cn1 + methane, C	reverse of the exchange of groups with methane	-28
ammonia, N + NCc1ncc(C(=O)O)cn1 -> NCc1ncc(C(N)=O)cn1 + water, O	reverse of the hydrolysis of the C(=O)-N bond	-1
NCc1ncc(C(N)=O)c(Cl)n1 + hydrogen chloride, Cl -> NCc1ncc(C(N)=O)cn1 + chlorine, ClCl	reverse of the chlorination of the aromatic ring	123
NCc1ncc(C(N)=O)c([N+](=O)[O-])n1 + water, O -> NCc1ncc(C(N)=O)cn1 + nitric acid, O[N+](=O)[O-]	reverse of the nitration of the aromatic ring with nitric acid	103
methylamine, CN + Cc1ncc(C(N)=O)cn1 -> NCc1ncc(C(N)=O)cn1 + methane, C	reverse of the exchange of groups with methane	-17
NC(=O)c1cnc(C(N)Cl)nc1 + hydrogen chloride, Cl -> NCc1ncc(C(N)=O)cn1 + chlorine, ClCl	reverse of the chlorination of a saturated carbon	141
NCc1ncc(CO)c(Cl)n1 + hydrogen chloride, Cl -> NCc1ncc(CO)cn1 + chlorine, ClCl	reverse of the chlorination of the aromatic ring	133
NCc1ncc(CO)c([N+](=O)[O-])n1 + water, O -> NCc1ncc(CO)cn1 + nitric acid, O[N+](=O)[O-]	reverse of the nitration of the aromatic ring with nitric acid	116
NCc1ncc(C(O)Cl)cn1 + hydrogen chloride, Cl -> NCc1ncc(CO)cn1 + chlorine, ClCl	reverse of the chlorination of a saturated carbon	135
NC(Cl)c1ncc(CO)cn1 + hydrogen chloride, Cl -> NCc1ncc(CO)cn1 + chlorine, ClCl	reverse of the chlorination of a saturated carbon	142
NCc1ncc(C=O)cn1 + hydrogen, [H][H] -> NCc1ncc(CO)cn1	reverse of the loss of hydrogen from the alcohol	-64
methylamine, CN + Cc1ncc(CO)cn1 -> NCc1ncc(CO)cn1 + methane, C	reverse of the exchange of groups with methane	-17
methanol, CO + Cc1cnc(CN)nc1 -> NCc1ncc(CO)cn1 + methane, C	reverse of the exchange of groups with methane	-16
NCc1ncc(Cc2cccc([N+](=O)[O-])c2)cn1 + water, O -> NCc1ncc(Cc2ccccc2)cn1 + nitric acid, O[N+](=O)[O-]	reverse of the nitration of the aromatic ring with nitric acid	126
NCc1ncc(Cc2ccccc2)c(Cl)n1 + hydrogen chloride, Cl -> NCc1ncc(Cc2ccccc2)cn1 + chlorine, ClCl	reverse of the chlorination of the aromatic ring	134
methylamine, CN + Cc1ncc(Cc2ccccc2)cn1 -> NCc1ncc(Cc2ccccc2)cn1 + methane, C	reverse of the exchange of groups with methane	-18
toluene, Cc1ccccc1 + Cc1cnc(CN)nc1 -> NCc1ncc(Cc2ccccc2)cn1 + methane, C	reverse of the exchange of groups with methane	-10
NCc1ncc(Cc2ccc(Cl)cc2)cn1 + hydrogen chloride, Cl -> NCc1ncc(Cc2ccccc2)cn1 + chlorine, ClCl	reverse of the chlorination of the aromatic ring	122
NCc1ncc(C(Cl)c2ccccc2)cn1 + hydrogen chloride, Cl -> NCc1ncc(Cc2ccccc2)cn1 + chlorine, ClCl	reverse of the chlorination of a saturated carbon	114
NCc1ncc(Cc2ccccc2)c([N+](=O)[O-])n1 + water, O -> NCc1ncc(Cc2ccccc2)cn1 + nitric acid, O[N+](=O)[O-]	reverse of the nitration of the aromatic ring with nitric acid	114
NC(Cl)c1ncc(Cc2ccccc2)cn1 + hydrogen chloride, Cl -> NCc1ncc(Cc2ccccc2)cn1 + chlorine, ClCl	reverse of the chlorination of a saturated carbon	143
methylamine, CN + Cc1ncc(Cl)cn1 -> NCc1ncc(Cl)cn1 + methane, C	reverse of the exchange of groups with methane	-17
NCc1ncc(Cl)c(Cl)n1 + hydrogen chloride, Cl -> NCc1ncc(Cl)cn1 + chlorine, ClCl	reverse of the chlorination of the aromatic ring	123
NCc1ncc(Cl)c([N+](=O)[O-])n1 + water, O -> NCc1ncc(Cl)cn1 + nitric acid, O[N+](=O)[O-]	reverse of the nitration of the aromatic ring with nitric acid	93
NC(Cl)c1ncc(Cl)cn1 + hydrogen chloride, Cl -> NCc1ncc(Cl)cn1 + chlorine, ClCl	reverse of the chlorination of a saturated carbon	141
Nc1cnc(C(N)Cl)nc1 + hydrogen chloride, Cl -> NCc1ncc(N)cn1 + chlorine, ClCl	reverse of the chlorination of a saturated carbon	145
NCc1ncc(N)c([N+](=O)[O-])n1 + water, O -> NCc1ncc(N)cn1 + nitric acid, O[N+](=O)[O-]	reverse of the nitration of the aromatic ring with nitric acid	125
NCc1ncc(N)c(Cl)n1 + hydrogen chloride, Cl -> NCc1ncc(N)cn1 + chlorine, ClCl	reverse of the chlorination of the aromatic ring	136
methylamine, CN + Cc1ncc(N)cn1 -> NCc1ncc(N)cn1 + methane, C	reverse of the exchange of groups with methane	-18
methylamine, CN + Cc1ncc(O)cn1 -> NCc1ncc(O)cn1 + methane, C	reverse of the exchange of groups with methane	-18
NCc1ncc(O)c(Cl)n1 + hydrogen chloride, Cl -> NCc1ncc(O)cn1 + chlorine, ClCl	reverse of the chlorination of the aromatic ring	137
NCc1ncc(O)c([N+](=O)[O-])n1 + water, O -> NCc1ncc(O)cn1 + nitric acid, O[N+](=O)[O-]	reverse of the nitration of the aromatic ring with nitric acid	131
NC(Cl)c1ncc(O)cn1 + hydrogen chloride, Cl -> NCc1ncc(O)cn1 + chlorine, ClCl	reverse of the chlorination of a saturated carbon	143
methylamine, CN + Cc1ncc([N+](=O)[O-])cn1 -> NCc1ncc([N+](=O)[O-])cn1 + methane, C	reverse of the exchange of groups with methane	-16
NCc1ncc([N+](=O)[O-])c([N+](=O)[O-])n1 + water, O -> NCc1ncc([N+](=O)[O-])cn1 + nitric acid, O[N+](=O)[O-]	reverse of the nitration of the aromatic ring with nitric acid	78
NC(Cl)c1ncc([N+](=O)[O-])cn1 + hydrogen chloride, Cl -> NCc1ncc([N+](=O)[O-])cn1 + chlorine, ClCl	reverse of the chlorination of a saturated carbon	139
NCc1ncc(N)cn1 + 2 water, O -> NCc1ncc([N+](=O)[O-])cn1 + 3 hydrogen, [H][H]	reverse of the reduction of the nitro group with hydrogen	470
NCc1ncc([N+](=O)[O-])c(Cl)n1 + hydrogen chloride, Cl -> NCc1ncc([N+](=O)[O-])cn1 + chlorine, ClCl	reverse of the chlorination of the aromatic ring	104